Bond dissociation enthalpy by substituent, computed (gas phase, 298.15 K, from a machine-learned potential, ±0.02 eV)

substituent	molecule	product	bond dissociation enthalpy (eV)
4-pyridyl	COC(O)Cc1ccncc1	CO[CH]O + [CH2]c1ccncc1	3.416
allyl	C=CCCC(O)OC	[CH2]CC=C + CO[CH]O	3.899
cyanomethyl	COC(O)CCC#N	CO[CH]O + [CH2]CC#N	3.938
fluoromethyl	COC(O)CCF	CO[CH]O + [CH2]CF	3.945
methylsulfonyl	COC(O)CS(C)(=O)=O	CO[CH]O + [CH2]S(C)(=O)=O	4.099

substituent	molecule	product	bond dissociation enthalpy (eV)
silyl	O=c1cc([SiH3])cc[nH]1	O=c1cc([SiH3])[c]c[nH]1 + [H]	5.013
4-methoxyphenyl	COc1ccc(-c2cc[nH]c(=O)c2)cc1	COc1ccc(-c2[c]c[nH]c(=O)c2)cc1 + [H]	5.036
propargyl	C#CCc1cc[nH]c(=O)c1	C#CCc1[c]c[nH]c(=O)c1 + [H]	5.063
methoxymethyl	COCc1cc[nH]c(=O)c1	COCc1[c]c[nH]c(=O)c1 + [H]	5.074
chloromethyl	O=c1cc(CCl)cc[nH]1	O=c1cc(CCl)[c]c[nH]1 + [H]	5.096